Reaction enthalpies from bond strengths (computed, isolated molecules, 298.15 K, bond dissociation enthalpies in kcal/mol, ±0.5 kcal/mol):

NCNC(=O)C(N)O + Br (hydrogen bromide) → NCNC(=O)C(N)Br + O (water): ΔH -0.3 kcal/mol
  broken: C-O in NCNC(=O)C(N)O 89.9, Br-H in Br (hydrogen bromide) 87.2
  formed: C-Br in NCNC(=O)C(N)Br 58.8, O-H in O (water) 118.6